Geometry (computed, gas phase, Å, at the energy minimum)

C/C=C/c1cccc(CO)c1, C10H12O

23
C/C=C/c1cccc(CO)c1 C10H12O
C 1.9150 -1.3484 -3.3789
C 1.2673 -1.0166 -2.0742
C 0.7451 0.1800 -1.7852
C 0.0971 0.5793 -0.5301
C -0.4600 1.8547 -0.4359
C -1.0951 2.2753 0.7294
C -1.1789 1.4273 1.8224
C -0.6251 0.1455 1.7519
C -0.7099 -0.7758 2.9394
O -2.0234 -0.8699 3.4717
C 0.0006 -0.2657 0.5840
H 1.9000 -0.4936 -4.0526
H 1.4059 -2.1799 -3.8681
H 2.9526 -1.6519 -3.2331
H 1.2327 -1.8109 -1.3369
H 0.7897 0.9539 -2.5456
H -0.4006 2.5201 -1.2873
H -1.5217 3.2673 0.7801
H -1.6763 1.7421 2.7295
H -0.0983 -0.3962 3.7573
H -0.3252 -1.7623 2.6657
H -2.6124 -1.1116 2.7538
H 0.4208 -1.2625 0.5427

Rotational constants (GHz): 2.088, 0.570, 0.459

C/C=C\c1cccc(CO)c1, C10H12O

23
C/C=C\c1cccc(CO)c1 C10H12O
C -0.3839 -2.3439 -1.8485
C 0.3896 -1.2863 -2.5721
C 0.6219 -0.0293 -2.1708
C 0.2127 0.5947 -0.9020
C -0.1784 1.9394 -0.9010
C -0.5647 2.5655 0.2744
C -0.5505 1.8621 1.4758
C -0.1492 0.5302 1.5010
C -0.1287 -0.2400 2.7960
O 1.0292 -1.0457 2.9484
C 0.2332 -0.0923 0.3132
H 0.2815 -3.0596 -1.3617
H -0.9948 -2.9061 -2.5539
H -1.0355 -1.9215 -1.0871
H 0.7794 -1.5666 -3.5439
H 1.1457 0.6257 -2.8580
H -0.1789 2.4898 -1.8327
H -0.8651 3.6038 0.2595
H -0.8382 2.3535 2.3964
H -0.9662 -0.9360 2.8340
H -0.2380 0.4544 3.6338
H 1.7959 -0.4772 2.8486
H 0.5828 -1.1145 0.3505

Rotational constants (GHz): 1.448, 0.833, 0.570

CSc1nc([Si](C)(C)C[N+](=O)[O-])c(Cn2ccnc2)[nH]1, C11H17N5O2SSi

37
CSc1nc([Si](C)(C)C[N+](=O)[O-])c(Cn2ccnc2)[nH]1 C11H17N5O2SSi
C -1.5694 0.4171 -4.3679
S -1.3504 -1.1976 -3.6060
C -0.5377 -0.6775 -2.1536
N -0.1290 0.5319 -1.8678
C 0.4502 0.4435 -0.5927
Si 1.0485 1.9949 0.2169
C 2.4698 1.7094 1.3833
C 1.4414 3.2699 -1.0722
C -0.4301 2.6751 1.2281
N -1.1188 1.5554 1.9016
O -2.2225 1.2237 1.5076
O -0.5013 0.9792 2.7972
C 0.3669 -0.8534 -0.1507
C 0.8053 -1.5370 1.1056
N -0.1404 -2.5604 1.5067
C -0.0954 -3.8876 1.1400
C -1.2738 -4.4281 1.5777
N -2.0440 -3.4698 2.1905
C -1.3390 -2.3634 2.1210
N -0.2519 -1.5602 -1.1554
H -2.1721 1.0527 -3.7273
H -2.0812 0.2343 -5.3090
H -0.6042 0.8797 -4.5454
H 2.8299 2.6617 1.7760
H 2.1764 1.0937 2.2324
H 3.3002 1.2238 0.8696
H 2.3429 2.9888 -1.6176
H 1.6086 4.2514 -0.6264
H 0.6260 3.3404 -1.7912
H -1.1658 3.1646 0.5970
H -0.0830 3.3451 2.0126
H 1.7729 -2.0223 0.9721
H 0.8998 -0.8080 1.9062
H 0.7643 -4.3107 0.6508
H -1.6034 -5.4488 1.4984
H -1.6331 -1.3926 2.4863
H -0.5565 -2.5187 -1.0943

Rotational constants (GHz): 0.301, 0.266, 0.175